## Enthalpies of homolysis, calculated (isolated molecules, 298.15 K, ±2 kJ/mol)

### O=C(c1nccnn1)C1CCC2CCCCC2CC1

bond: radicals formed | enthalpy of homolysis (kJ/mol)
C-H: O=C(c1nc[c]nn1)C1CCC2CCCCC2CC1 + [H] | 457.6
C-H: O=C(c1n[c]cnn1)C1CCC2CCCCC2CC1 + [H] | 438.5
C-H: O=C(c1nccnn1)C1CCC2C[CH]CCC2CC1 + [H] | 414.9
C-H: O=C(c1nccnn1)C1CCC2[CH]CCCC2CC1 + [H] | 414.0
C-H: O=C(c1nccnn1)C1CC[C]2CCCCC2CC1 + [H] | 412.5
C-H: O=C(c1nccnn1)C1C[CH]C2CCCCC2CC1 + [H] | 403.3
C-H: O=C(c1nccnn1)C1[CH]CC2CCCCC2CC1 + [H] | 395.8
C-C: O=[C]C1CCC2CCCCC2CC1 + [c]1nccnn1 | 382.7
C-H: O=C([C]1CCC2CCCCC2CC1)c1nccnn1 + [H] | 358.2
C-C: O=[C]c1nccnn1 + [CH]1CCC2CCCCC2CC1 | 348.6

### CC#CC(C)=CN

C-C: [C]#CC + C[C]=CN | 585.7
C-H: CC#CC(C)=[C]N + [H] | 457.8
C-C: [CH3] + [C]#CC(C)=CN | 457.5
C-N: [CH]=C(C)C#CC + [NH2] | 443.3
C-C: CC#C[C]=CN + [CH3] | 396.3
C-H: [CH2]C(C#CC)=CN + [H] | 365.1
C-H: [CH2]C#CC(C)=CN + [H] | 360.8
N-H: CC#CC(C)=C[NH] + [H] | 347.6

### CC(=O)CC=CC[N+](=O)[O-]

C-H: CC(=O)CC=[C]C[N+](=O)[O-] + [H] | 467.0
C-H: CC(=O)C[C]=CC[N+](=O)[O-] + [H] | 457.6
C-C: [CH]=CCC(C)=O + [CH2][N+](=O)[O-] | 423.8
C-H: [CH2]C(=O)CC=CC[N+](=O)[O-] + [H] | 403.7
C-C: [CH2]C(C)=O + [CH]=CC[N+](=O)[O-] | 402.6
C-C: [CH3] + O=[C]CC=CC[N+](=O)[O-] | 356.3
C-H: CC(=O)CC=C[CH][N+](=O)[O-] + [H] | 349.9
C-H: CC(=O)[CH]C=CC[N+](=O)[O-] + [H] | 340.7
C-C: C[C]=O + [CH2]C=CC[N+](=O)[O-] | 288.1
C-N: [CH2]C=CCC(C)=O + O=[N+][O-] | 194.8

### O=CN1CCOC(C(F)(F)F)C1

C-F: O=CN1CCOC([C](F)F)C1 + [F] | 532.1
C-H: O=CN1C[CH]OC(C(F)(F)F)C1 + [H] | 411.0
C-H: O=CN1CCO[C](C(F)(F)F)C1 + [H] | 404.9
C-C: O=CN1C[CH]OCC1 + F[C](F)F | 398.7
C-H: O=CN1[CH]COC(C(F)(F)F)C1 + [H] | 397.2
C-H: O=[C]N1CCOC(C(F)(F)F)C1 + [H] | 396.1
C-H: O=CN1[CH]C(C(F)(F)F)OCC1 + [H] | 395.8
C-N: [CH]=O + FC(F)(F)C1C[N]CCO1 | 391.0

### COC(=O)C(C)CCCN

C-H: [CH2]C(CCCN)C(=O)OC + [H] | 425.4
C-O: C[O] + CC([C]=O)CCCN | 419.9
C-H: COC(=O)C(C)[CH]CCN + [H] | 415.2
C-H: [CH2]OC(=O)C(C)CCCN + [H] | 415.2
C-H: COC(=O)C(C)C[CH]CN + [H] | 414.4
N-H: COC(=O)C(C)CCC[NH] + [H] | 414.3
C-C: CO[C]=O + C[CH]CCCN | 386.8
C-H: COC(=O)C(C)CC[CH]N + [H] | 379.7
C-C: [CH2]C(C)C(=O)OC + [CH2]CN | 376.7
C-H: COC(=O)[C](C)CCCN + [H] | 372.7
C-O: [CH3] + CC(CCCN)C([O])=O | 363.6
C-N: [CH2]CCC(C)C(=O)OC + [NH2] | 357.5
C-C: [CH2]CC(C)C(=O)OC + [CH2]N | 343.7
C-C: C[CH]C(=O)OC + [CH2]CCN | 343.3
C-C: COC(=O)[CH]CCCN + [CH3] | 340.0

### C=CC(NC(C)=O)OC=Cc1cccs1

C-C: [CH]=COC(C=C)NC(C)=O + [c]1cccs1 | 530.9
C-H: C=CC(NC(C)=O)OC=Cc1cc[c]s1 + [H] | 491.2
C-H: C=CC(NC(C)=O)OC=Cc1[c]ccs1 + [H] | 483.6
C-H: C=CC(NC(C)=O)OC=Cc1c[c]cs1 + [H] | 482.8
C-H: [CH]=CC(NC(C)=O)OC=Cc1cccs1 + [H] | 468.3
N-H: C=CC([N]C(C)=O)OC=Cc1cccs1 + [H] | 464.4
C-H: C=[C]C(NC(C)=O)OC=Cc1cccs1 + [H] | 463.7
C-H: C=CC(NC(C)=O)O[C]=Cc1cccs1 + [H] | 456.8
C-H: C=CC(NC(C)=O)OC=[C]c1cccs1 + [H] | 446.9
C-O: C=CC([O])NC(C)=O + [CH]=Cc1cccs1 | 434.7
C-C: [CH]=C + CC(=O)N[CH]OC=Cc1cccs1 | 417.4
C-N: C=CC([NH])OC=Cc1cccs1 + C[C]=O | 412.2
C-H: [CH2]C(=O)NC(C=C)OC=Cc1cccs1 + [H] | 412.1
C-C: C=CC(N[C]=O)OC=Cc1cccs1 + [CH3] | 373.2
C-H: C=C[C](NC(C)=O)OC=Cc1cccs1 + [H] | 364.8
C-N: C=C[CH]OC=Cc1cccs1 + CC([NH])=O | 354.5
C-O: C=C[CH]NC(C)=O + [O]C=Cc1cccs1 | 161.6

### CN(C)c1cc2cccc(C(N)=O)c2[nH]1

C-H: CN(C)c1[c]c2cccc(C(N)=O)c2[nH]1 + [H] | 502.6
C-H: CN(C)c1cc2c[c]cc(C(N)=O)c2[nH]1 + [H] | 472.8
C-H: CN(C)c1cc2[c]ccc(C(N)=O)c2[nH]1 + [H] | 472.5
C-H: CN(C)c1cc2cc[c]c(C(N)=O)c2[nH]1 + [H] | 465.4
N-H: CN(C)c1cc2cccc(C([NH])=O)c2[nH]1 + [H] | 463.7
C-C: CN(C)c1cc2ccc[c]c2[nH]1 + N[C]=O | 449.5
C-N: C[N]C + NC(=O)c1cccc2c[c][nH]c12 | 432.4
C-N: CN(C)c1cc2cccc([C]=O)c2[nH]1 + [NH2] | 415.4
C-H: [CH2]N(C)c1cc2cccc(C(N)=O)c2[nH]1 + [H] | 381.7
N-H: CN(C)C1=Cc2cccc(C(N)=O)c2[N]1 + [H] | 342.0
C-N: [CH3] + C[N]c1cc2cccc(C(N)=O)c2[nH]1 | 266.7

### COC(=O)CC=CC(N)=O

N-H: COC(=O)CC=CC([NH])=O + [H] | 467.8
C-H: COC(=O)CC=[C]C(N)=O + [H] | 460.0
C-H: COC(=O)C[C]=CC(N)=O + [H] | 449.9
C-O: C[O] + NC(=O)C=CC[C]=O | 422.2
C-C: [CH]=CCC(=O)OC + N[C]=O | 416.7
C-H: [CH2]OC(=O)CC=CC(N)=O + [H] | 415.8
C-N: COC(=O)CC=C[C]=O + [NH2] | 410.1
C-C: [CH2]C(=O)OC + [CH]=CC(N)=O | 405.7
C-O: [CH3] + NC(=O)C=CCC([O])=O | 369.2
C-H: COC(=O)[CH]C=CC(N)=O + [H] | 338.3
C-C: CO[C]=O + [CH2]C=CC(N)=O | 320.0